Geometry and vibrations, calculated (gas phase, Å, at the energy minimum):

O=C1OC[C@@H](c2ccccc2)[C@H]1C(F)(F)F, C11H9F3O2:

25
O=C1OC[C@@H](c2ccccc2)[C@H]1C(F)(F)F C11H9F3O2
H -1.232 -2.120 3.079
O 0.187 1.021 -3.303
C -0.077 -0.981 1.677
F -0.597 -1.495 -1.702
H 2.357 -0.143 -1.727
C 0.682 1.045 -2.220
F 1.203 -2.376 -0.908
O 0.790 2.173 -1.478
F 1.093 -1.836 -2.989
H 2.465 2.152 -0.278
C -2.421 0.409 1.169
H 0.921 2.500 0.538
C -1.254 0.747 0.495
C 1.410 1.886 -0.213
H -3.332 0.954 0.965
H -3.329 -0.883 2.624
C 1.220 0.384 0.025
C 0.730 -1.457 -1.764
C -0.069 0.051 0.742
H 2.052 -0.014 0.603
H -1.276 1.552 -0.228
C -2.420 -0.623 2.100
C 1.305 -0.100 -1.431
H 0.835 -1.529 1.874
C -1.244 -1.318 2.354

Harmonic vibrations (cm^-1): 40, 58, 67, 80, 146, 163, 192, 240, 262, 297, 338, 390, 409, 475, 508, 536, 557, 580, 626, 630, 691, 712, 741, 757, 778, 806, 861, 877, 935, 946, 977, 992, 1010, 1015, 1019, 1050, 1077, 1090, 1114, 1149, 1176, 1189, 1199, 1210, 1224, 1237, 1255, 1297, 1316, 1326, 1359, 1389, 1399, 1419, 1492, 1527, 1537, 1634, 1655, 1866, 3058, 3063, 3099, 3146, 3176, 3181, 3191, 3200, 3211
Zero-point energy: 485.8 kJ/mol
Entropy at 298.15 K (vibrations below 60 cm^-1 counted as 60): 476.7 J/(mol K)
Rotational constants (GHz): 0.801, 0.480, 0.387

O=C1OC[C@@H](c2ccccc2)[C@@H]1C1CCC1, C14H16O2:

32
O=C1OC[C@@H](c2ccccc2)[C@@H]1C1CCC1 C14H16O2
H 1.938 0.982 1.086
C 0.529 2.095 -3.234
C -0.144 0.029 3.194
H 0.288 1.626 1.121
C 1.560 1.218 -2.921
H -2.070 -1.729 -1.544
C -0.736 1.888 -2.692
H -1.957 0.669 -1.429
H -1.137 0.476 3.132
H -1.493 -0.147 0.713
C 0.982 0.937 1.604
O -1.688 -2.577 2.289
H 1.886 0.744 3.587
C 1.325 0.142 -2.070
H 1.091 -1.217 1.913
H -1.544 2.567 -2.930
H -0.822 -2.970 -1.788
H 2.547 1.369 -3.335
C 0.322 -0.448 1.802
H 0.735 2.091 3.538
C 0.063 -0.073 -1.520
C -1.217 -2.236 -1.091
C -0.967 0.813 -1.844
C -1.397 -2.201 1.191
C -0.706 -0.907 0.795
C 0.961 1.106 3.139
H -0.136 -0.695 4.004
H 0.776 -1.774 -0.471
C -0.168 -1.238 -0.599
O -1.662 -2.937 0.080
H 2.132 -0.536 -1.824
H 0.708 2.932 -3.893

Harmonic vibrations (cm^-1): 36, 43, 56, 84, 116, 133, 159, 219, 245, 282, 291, 347, 376, 411, 503, 519, 584, 596, 627, 652, 679, 709, 714, 770, 782, 817, 858, 860, 904, 916, 929, 937, 952, 964, 989, 998, 1007, 1019, 1042, 1052, 1072, 1086, 1101, 1103, 1135, 1161, 1174, 1198, 1202, 1205, 1218, 1232, 1252, 1256, 1259, 1260, 1273, 1288, 1301, 1320, 1343, 1353, 1379, 1405, 1418, 1481, 1491, 1491, 1517, 1528, 1535, 1633, 1654, 1844, 3012, 3036, 3043, 3053, 3058, 3063, 3068, 3113, 3127, 3135, 3142, 3168, 3172, 3188, 3197, 3209
Zero-point energy: 712.5 kJ/mol
Entropy at 298.15 K (vibrations below 60 cm^-1 counted as 60): 491.1 J/(mol K)
Rotational constants (GHz): 0.774, 0.403, 0.300

O=C1OC[C@@H](c2ccccc2)[C@H]1c1ccncc1, C15H13NO2:

31
O=C1OC[C@@H](c2ccccc2)[C@H]1c1ccncc1 C15H13NO2
O -1.810 0.192 2.818
H -3.742 0.117 -0.633
C 0.648 0.326 -1.790
H 0.678 0.304 2.029
H -0.433 -3.261 -0.086
C -1.573 -0.054 -0.700
H 1.021 3.810 -0.187
C -2.006 0.137 1.641
C 0.283 -2.649 0.447
C 1.574 -3.115 0.656
H 2.579 0.673 -2.650
C 1.936 2.330 -1.443
N 2.514 -2.425 1.306
H -1.002 2.487 0.233
C 0.921 2.833 -0.638
H -2.152 -1.672 0.593
C -0.376 0.820 -0.981
C 0.894 -0.670 1.615
C 1.796 1.073 -2.021
H 0.546 -0.655 -2.236
C -0.075 -1.392 0.928
C -0.227 2.083 -0.406
C -2.859 0.716 -0.408
H -2.921 1.667 -0.927
H 2.925 -0.680 2.308
C -1.435 -0.843 0.626
O -2.844 0.991 1.003
H -1.716 -0.739 -1.535
H 2.828 2.913 -1.622
H 1.869 -4.088 0.285
C 2.158 -1.226 1.775

Harmonic vibrations (cm^-1): 33, 46, 52, 65, 102, 157, 176, 234, 250, 277, 300, 378, 383, 410, 453, 516, 526, 561, 608, 626, 650, 677, 712, 722, 748, 757, 775, 794, 822, 862, 876, 882, 931, 937, 974, 977, 992, 996, 1003, 1009, 1010, 1018, 1049, 1072, 1083, 1094, 1112, 1115, 1165, 1175, 1200, 1208, 1215, 1232, 1245, 1248, 1271, 1280, 1327, 1346, 1359, 1380, 1392, 1404, 1448, 1490, 1527, 1534, 1536, 1610, 1632, 1649, 1654, 1851, 3023, 3060, 3087, 3138, 3167, 3171, 3176, 3179, 3184, 3190, 3199, 3210, 3214
Zero-point energy: 653.0 kJ/mol
Entropy at 298.15 K (vibrations below 60 cm^-1 counted as 60): 497.3 J/(mol K)
Rotational constants (GHz): 0.525, 0.464, 0.315

O=C1OC[C@@H](c2ccco2)[C@@H]1C1CC1, C11H12O3:

26
O=C1OC[C@@H](c2ccco2)[C@@H]1C1CC1 C11H12O3
H 1.351 1.150 0.656
C -0.511 0.163 1.074
C 1.579 -0.644 1.821
C -0.411 0.193 2.591
O 0.809 -0.271 2.972
H -1.717 0.149 -1.379
O -1.231 0.555 3.380
C -1.331 1.272 0.494
C 0.962 0.130 0.655
H 2.093 -1.011 -3.791
C 1.219 -0.454 -0.680
H -0.999 2.268 0.757
H -3.444 1.937 0.488
H 2.302 0.973 -1.903
C 1.835 0.011 -1.796
O 0.732 -1.709 -0.902
H -1.942 1.948 -1.535
H -0.966 -0.800 0.817
H 0.733 -3.007 -2.515
H -3.223 0.139 0.642
C 1.049 -2.035 -2.187
H 2.615 -0.386 2.015
C -2.807 1.083 0.323
C -1.909 1.090 -0.883
C 1.723 -1.023 -2.782
H 1.490 -1.720 1.666

Harmonic vibrations (cm^-1): 42, 50, 58, 90, 136, 151, 209, 257, 290, 326, 368, 416, 527, 576, 608, 629, 692, 710, 749, 775, 799, 821, 832, 878, 881, 893, 899, 923, 955, 976, 1005, 1030, 1056, 1072, 1077, 1082, 1100, 1129, 1130, 1149, 1182, 1199, 1203, 1227, 1233, 1239, 1264, 1285, 1294, 1332, 1357, 1403, 1424, 1446, 1476, 1520, 1530, 1554, 1650, 1852, 3026, 3060, 3069, 3142, 3143, 3154, 3162, 3232, 3247, 3260, 3270, 3294
Zero-point energy: 556.7 kJ/mol
Entropy at 298.15 K (vibrations below 60 cm^-1 counted as 60): 460.0 J/(mol K)
Rotational constants (GHz): 1.096, 0.550, 0.412